Calculated conformers (gas phase, atoms numbered as in the SMILES, hydrogens last, ±0.4 kJ/mol):

CCOC(=O)[C@@H]1O[C@@H](C)C[C@H]1/C=C/[C@@H]1CCC[C@H]2CCCC[C@@H]21:

conformer: shape | relative energy (kJ/mol)
1: C1-C2-O3-C4 82°; C2-O3-C4-O5 4°; O3-C4-C6-O7 -161°; C10-C11-C12-C13 -8°; C12-C13-C14-C15 -112°; C13 on C14 axial; C19 on C18 equatorial; C22 on C23 equatorial; C17 on C18 equatorial; C14 on C23 equatorial | 0.00
2: C1-C2-O3-C4 -82°; C2-O3-C4-O5 -1°; O3-C4-C6-O7 31°; C10-C11-C12-C13 -7°; C12-C13-C14-C15 -112°; C13 on C14 axial; C19 on C18 equatorial; C22 on C23 equatorial; C17 on C18 equatorial; C14 on C23 equatorial | 0.92
3: C1-C2-O3-C4 -82°; C2-O3-C4-O5 -1°; O3-C4-C6-O7 32°; C10-C11-C12-C13 -7°; C12-C13-C14-C15 -5°; C13 on C14 axial; C19 on C18 equatorial; C22 on C23 equatorial; C17 on C18 equatorial; C14 on C23 equatorial | 5.67
4: C1-C2-O3-C4 179°; C2-O3-C4-O5 1°; O3-C4-C6-O7 32°; C10-C11-C12-C13 -7°; C12-C13-C14-C15 -6°; C13 on C14 axial; C19 on C18 equatorial; C22 on C23 equatorial; C17 on C18 equatorial; C14 on C23 equatorial | 5.77
5: C1-C2-O3-C4 -83°; C2-O3-C4-O5 0°; O3-C4-C6-O7 -156°; C10-C11-C12-C13 0°; C12-C13-C14-C15 -1°; C13 on C14 axial; C19 on C18 equatorial; C22 on C23 equatorial; C17 on C18 equatorial; C14 on C23 equatorial | 6.19

CCOC(=O)[C@@H]1O[C@@H](C)C[C@H]1/C=C/[C@H]1CCC[C@H]2CCCC[C@H]21:

1: C1-C2-O3-C4 -176°; C2-O3-C4-O5 1°; O3-C4-C6-O7 -152°; C10-C11-C12-C13 102°; C12-C13-C14-C15 117°; C13 on C14 axial; C19 on C18 axial; C22 on C23 equatorial; C17 on C18 equatorial; C14 on C23 axial | 0.00
2: C1-C2-O3-C4 -83°; C2-O3-C4-O5 0°; O3-C4-C6-O7 -155°; C10-C11-C12-C13 97°; C12-C13-C14-C15 113°; C13 on C14 axial; C19 on C18 axial; C22 on C23 equatorial; C17 on C18 equatorial; C14 on C23 axial | 0.16
3: C1-C2-O3-C4 178°; C2-O3-C4-O5 1°; O3-C4-C6-O7 -160°; C10-C11-C12-C13 99°; C12-C13-C14-C15 120° | 17.59
4: C1-C2-O3-C4 81°; C2-O3-C4-O5 4°; O3-C4-C6-O7 -156°; C10-C11-C12-C13 -128°; C12-C13-C14-C15 -6° | 18.59
5: C1-C2-O3-C4 -82°; C2-O3-C4-O5 -1°; O3-C4-C6-O7 41°; C10-C11-C12-C13 -129°; C12-C13-C14-C15 -6° | 21.40